Electron affinities of radicals (calculated, isolated molecules, 298.15 K, ±2 kJ/mol)

radical: anion, electron affinity (kJ/mol)
[CH2]C(=O)NC1C=CC(Cl)C=C1: [CH2-]C(=O)NC1C=CC(Cl)C=C1, 183.8
CC(=O)[N]C1C=CC(Cl)C=C1: CC(=O)[N-]C1C=CC(Cl)C=C1, 302.9
[CH2]C(=O)NC1C=CC(N)C=C1: [CH2-]C(=O)NC1C=CC(N)C=C1, 168.7
CC(=O)[N]C1C=CC(N)C=C1: CC(=O)[N-]C1C=CC(N)C=C1, 285.6
CC(=O)NC1C=CC([NH])C=C1: CC(=O)NC1C=CC([NH-])C=C1, 136.1
[CH2]C(=O)NC1C=CC(P(C)C)C=C1: [CH2-]C(=O)NC1C=CC(P(C)C)C=C1, 170.0
CC(=O)[N]C1C=CC(P(C)C)C=C1: CC(=O)[N-]C1C=CC(P(C)C)C=C1, 287.5
[CH2]C(=O)NC1C=CC(c2ccc(C)cc2)C=C1: [CH2-]C(=O)NC1C=CC(c2ccc(C)cc2)C=C1, 167.1
CC(=O)[N]C1C=CC(c2ccc(C)cc2)C=C1: CC(=O)[N-]C1C=CC(c2ccc(C)cc2)C=C1, 288.0
[CH2]C(=O)NC1C=CCC=C1: [CH2-]C(=O)NC1C=CCC=C1, 160.0
CC(=O)[N]C1C=CCC=C1: CC(=O)[N-]C1C=CCC=C1, 271.4
[CH2]C(=O)OC1C=CC(C(N)=O)C=C1: [CH2-]C(=O)OC1C=CC(C(N)=O)C=C1, 224.3
CC(=O)OC1C=CC(C([NH])=O)C=C1: CC(=O)OC1C=CC(C([NH-])=O)C=C1, 313.3
[CH2]C(=O)OC1C=CC(C)C=C1: [CH2-]C(=O)OC1C=CC(C)C=C1, 178.5
[CH2]C(=O)OC1C=CC(OC(F)(F)F)C=C1: [CH2-]C(=O)OC1C=CC(OC(F)(F)F)C=C1, 208.9